# Bond dissociation enthalpy by substituent, computed (gas phase, 298.15 K, ±0.5 kcal/mol)

substituent: molecule, product, bond dissociation enthalpy (kcal/mol)
- cyclopropyl: FC(F)C(c1ccccc1)C1CC1, FC(F)C(c1c[c]ccc1)C1CC1 + [H], 112.7
- H: FC(F)Cc1ccccc1, FC(F)Cc1c[c]ccc1 + [H], 112.8
- phenoxy: FC(F)C(Oc1ccccc1)c1ccccc1, FC(F)C(Oc1ccccc1)c1c[c]ccc1 + [H], 112.8
- 4-cyanophenyl: N#Cc1ccc(C(c2ccccc2)C(F)F)cc1, N#Cc1ccc(C(c2c[c]ccc2)C(F)F)cc1 + [H], 112.9
- carboxy: O=C(O)C(c1ccccc1)C(F)F, O=C(O)C(c1c[c]ccc1)C(F)F + [H], 113.0

- ethyl: CCCN(C)C(=O)CS(C)(=O)=O, [CH2]N(CCC)C(=O)CS(C)(=O)=O + [H], 93.4
- cyclobutyl: CN(CC1CCC1)C(=O)CS(C)(=O)=O, [CH2]N(CC1CCC1)C(=O)CS(C)(=O)=O + [H], 93.5
- hydroxymethyl: CN(CCO)C(=O)CS(C)(=O)=O, [CH2]N(CCO)C(=O)CS(C)(=O)=O + [H], 93.9
- aminomethyl: CN(CCN)C(=O)CS(C)(=O)=O, [CH2]N(CCN)C(=O)CS(C)(=O)=O + [H], 94.3
- acetoxy: CC(=O)OCN(C)C(=O)CS(C)(=O)=O, [CH2]N(COC(C)=O)C(=O)CS(C)(=O)=O + [H], 94.8

- mercapto: CC(CS)OC(=O)CB(O)O, [CH3] + O=C(CB(O)O)O[CH]CS, 89.1
- H: CC(C)OC(=O)CB(O)O, [CH3] + C[CH]OC(=O)CB(O)O, 90.0
- acetamido: CC(=O)NCC(C)OC(=O)CB(O)O, CC(=O)NC[CH]OC(=O)CB(O)O + [CH3], 90.3
- dimethylamino: CC(CN(C)C)OC(=O)CB(O)O, [CH3] + CN(C)C[CH]OC(=O)CB(O)O, 91.3
- phenoxy: CC(COc1ccccc1)OC(=O)CB(O)O, [CH3] + O=C(CB(O)O)O[CH]COc1ccccc1, 91.9